## Enthalpies of homolysis, computed (isolated molecules, 298.15 K, some bonds left out, ±2 kJ/mol)

### CN=C(CC#N)Cc1cccs1

| bond | radicals formed | enthalpy of homolysis (kJ/mol) |
| --- | --- | --- |
| C-N | methyl radical, [CH3] + [N]=C(CC#N)Cc1cccs1 | 307.9 |
| C-C | CN=[C]CC#N + [CH2]c1cccs1 | 313.4 |
| C-C | CN=[C]Cc1cccs1 + [CH2]C#N | 338.9 |
| C-H | CN=C([CH]c1cccs1)CC#N + hydrogen atom, [H] | 352.7 |
| C-H | CN=C([CH]C#N)Cc1cccs1 + hydrogen atom, [H] | 359.2 |
| C-H | [CH2]N=C(CC#N)Cc1cccs1 + hydrogen atom, [H] | 371.6 |
| C-C | [CH2]C(CC#N)=NC + [c]1cccs1 | 409.2 |
| C-C | [CH2]C(Cc1cccs1)=NC + [C]#N | 461.6 |
| C-H | CN=C(CC#N)Cc1c[c]cs1 + hydrogen atom, [H] | 483.6 |
| C-H | CN=C(CC#N)Cc1[c]ccs1 + hydrogen atom, [H] | 486.7 |
| C-H | CN=C(CC#N)Cc1cc[c]s1 + hydrogen atom, [H] | 492.6 |

### CN=C(CC(=O)O)Cc1ccc(OC)cc1

| bond | radicals formed | enthalpy of homolysis (kJ/mol) |
| --- | --- | --- |
| C-O | CN=C(CC(=O)O)Cc1ccc([O])cc1 + methyl radical, [CH3] | 275.0 |
| C-N | methyl radical, [CH3] + COc1ccc(CC(=[N])CC(=O)O)cc1 | 308.5 |
| C-C | CN=[C]CC(=O)O + [CH2]c1ccc(OC)cc1 | 321.8 |
| C-C | [CH2]C(Cc1ccc(OC)cc1)=NC + O=[C]O | 351.2 |
| C-C | CN=[C]Cc1ccc(OC)cc1 + [CH2]C(=O)O | 355.5 |
| C-H | CN=C([CH]c1ccc(OC)cc1)CC(=O)O + hydrogen atom, [H] | 355.5 |
| C-H | CN=C([CH]C(=O)O)Cc1ccc(OC)cc1 + hydrogen atom, [H] | 361.5 |
| C-H | [CH2]N=C(CC(=O)O)Cc1ccc(OC)cc1 + hydrogen atom, [H] | 373.7 |
| C-C | [CH2]C(CC(=O)O)=NC + COc1cc[c]cc1 | 395.7 |
| C-H | [CH2]Oc1ccc(CC(CC(=O)O)=NC)cc1 + hydrogen atom, [H] | 409.7 |
| C-O | CN=C(CC(=O)O)Cc1cc[c]cc1 + methoxy radical, C[O] | 428.5 |
| C-O | CN=C(C[C]=O)Cc1ccc(OC)cc1 + hydroxyl radical, [OH] | 461.6 |
| O-H | CN=C(CC([O])=O)Cc1ccc(OC)cc1 + hydrogen atom, [H] | 463.4 |
| C-H | CN=C(CC(=O)O)Cc1[c]cc(OC)cc1 + hydrogen atom, [H] | 471.6 |
| C-H | CN=C(CC(=O)O)Cc1c[c]c(OC)cc1 + hydrogen atom, [H] | 478.1 |

### CN=C(CC(=O)O)S(C)=O

| bond | radicals formed | enthalpy of homolysis (kJ/mol) |
| --- | --- | --- |
| C-S | CN=[C]CC(=O)O + C[S]=O | 220.9 |
| C-S | CN=C(CC(=O)O)[S]=O + methyl radical, [CH3] | 233.0 |
| C-C | [CH2]C(=NC)S(C)=O + O=[C]O | 350.2 |
| C-C | CN=[C]S(C)=O + [CH2]C(=O)O | 360.0 |
| C-H | [CH2]N=C(CC(=O)O)S(C)=O + hydrogen atom, [H] | 363.1 |
| C-H | CN=C([CH]C(=O)O)S(C)=O + hydrogen atom, [H] | 390.7 |
| C-H | [CH2]S(=O)C(CC(=O)O)=NC + hydrogen atom, [H] | 428.9 |
| C-O | CN=C(C[C]=O)S(C)=O + hydroxyl radical, [OH] | 467.7 |
| O-H | CN=C(CC([O])=O)S(C)=O + hydrogen atom, [H] | 472.0 |

### CN=C(CC(=O)OC)OC

| bond | radicals formed | enthalpy of homolysis (kJ/mol) |
| --- | --- | --- |
| C-O | CN=C([O])CC(=O)OC + methyl radical, [CH3] | 294.5 |
| C-N | methyl radical, [CH3] + COC(=[N])CC(=O)OC | 333.5 |
| C-C | [CH2]C(=NC)OC + CO[C]=O | 356.2 |
| C-O | CN=C(CC([O])=O)OC + methyl radical, [CH3] | 368.3 |
| C-C | CN=[C]OC + [CH2]C(=O)OC | 368.9 |
| C-H | [CH2]N=C(CC(=O)OC)OC + hydrogen atom, [H] | 374.2 |
| C-H | CN=C([CH]C(=O)OC)OC + hydrogen atom, [H] | 393.6 |
| C-O | CN=[C]CC(=O)OC + methoxy radical, C[O] | 402.4 |
| C-H | [CH2]OC(CC(=O)OC)=NC + hydrogen atom, [H] | 415.0 |
| C-H | [CH2]OC(=O)CC(=NC)OC + hydrogen atom, [H] | 417.3 |
| C-O | CN=C(C[C]=O)OC + methoxy radical, C[O] | 419.2 |

### CN=C(CC1CC1)c1ccccc1

| bond | radicals formed | enthalpy of homolysis (kJ/mol) |
| --- | --- | --- |
| C-N | methyl radical, [CH3] + [N]=C(CC1CC1)c1ccccc1 | 301.3 |
| C-C | CN=[C]c1ccccc1 + [CH2]C1CC1 | 344.9 |
| C-H | [CH2]N=C(CC1CC1)c1ccccc1 + hydrogen atom, [H] | 347.9 |
| C-H | CN=C([CH]C1CC1)c1ccccc1 + hydrogen atom, [H] | 360.1 |
| C-C | [CH2]C(=NC)c1ccccc1 + [CH]1CC1 | 366.8 |
| C-C | CN=[C]CC1CC1 + phenyl radical, [c]1ccccc1 | 418.5 |
| C-H | CN=C(C[C]1CC1)c1ccccc1 + hydrogen atom, [H] | 440.6 |
| C-H | CN=C(CC1[CH]C1)c1ccccc1 + hydrogen atom, [H] | 454.8 |
| C-H | CN=C(CC1CC1)c1[c]cccc1 + hydrogen atom, [H] | 465.9 |
| C-H | CN=C(CC1CC1)c1c[c]ccc1 + hydrogen atom, [H] | 470.9 |
| C-H | CN=C(CC1CC1)c1cc[c]cc1 + hydrogen atom, [H] | 472.0 |

### CN=C(CC1CO1)c1ccncc1

| bond | radicals formed | enthalpy of homolysis (kJ/mol) |
| --- | --- | --- |
| C-N | methyl radical, [CH3] + [N]=C(CC1CO1)c1ccncc1 | 307.0 |
| C-H | [CH2]N=C(CC1CO1)c1ccncc1 + hydrogen atom, [H] | 347.0 |
| C-C | CN=[C]c1ccncc1 + [CH2]C1CO1 | 347.7 |
| C-C | [CH2]C(=NC)c1ccncc1 + [CH]1CO1 | 355.3 |
| C-H | CN=C([CH]C1CO1)c1ccncc1 + hydrogen atom, [H] | 367.0 |
| C-C | CN=[C]CC1CO1 + [c]1ccncc1 | 415.4 |
| C-H | CN=C(C[C]1CO1)c1ccncc1 + hydrogen atom, [H] | 426.0 |
| C-H | CN=C(CC1[CH]O1)c1ccncc1 + hydrogen atom, [H] | 435.2 |
| C-H | CN=C(CC1CO1)c1c[c]ncc1 + hydrogen atom, [H] | 449.7 |
| C-H | CN=C(CC1CO1)c1[c]cncc1 + hydrogen atom, [H] | 470.1 |

### CN=C(CC=O)Cc1ccccc1

| bond | radicals formed | enthalpy of homolysis (kJ/mol) |
| --- | --- | --- |
| C-N | methyl radical, [CH3] + [N]=C(CC=O)Cc1ccccc1 | 303.2 |
| C-C | [CH2]C(Cc1ccccc1)=NC + formyl radical, [CH]=O | 307.4 |
| C-C | CN=[C]CC=O + benzyl radical, [CH2]c1ccccc1 | 315.9 |
| C-C | CN=[C]Cc1ccccc1 + [CH2]C=O | 337.4 |
| C-H | CN=C([CH]c1ccccc1)CC=O + hydrogen atom, [H] | 360.2 |
| C-H | CN=C([CH]C=O)Cc1ccccc1 + hydrogen atom, [H] | 363.5 |
| C-H | [CH2]N=C(CC=O)Cc1ccccc1 + hydrogen atom, [H] | 366.1 |
| C-H | CN=C(C[C]=O)Cc1ccccc1 + hydrogen atom, [H] | 373.5 |
| C-C | [CH2]C(CC=O)=NC + phenyl radical, [c]1ccccc1 | 389.3 |
| C-H | CN=C(CC=O)Cc1c[c]ccc1 + hydrogen atom, [H] | 470.9 |
| C-H | CN=C(CC=O)Cc1[c]cccc1 + hydrogen atom, [H] | 471.8 |
| C-H | CN=C(CC=O)Cc1cc[c]cc1 + hydrogen atom, [H] | 472.3 |

### CN=C(CC=O)c1ccc(N)cc1

| bond | radicals formed | enthalpy of homolysis (kJ/mol) |
| --- | --- | --- |
| C-N | methyl radical, [CH3] + [N]=C(CC=O)c1ccc(N)cc1 | 303.5 |
| C-C | [CH2]C(=NC)c1ccc(N)cc1 + formyl radical, [CH]=O | 304.8 |
| C-C | CN=[C]c1ccc(N)cc1 + [CH2]C=O | 325.5 |
| C-H | [CH2]N=C(CC=O)c1ccc(N)cc1 + hydrogen atom, [H] | 345.1 |
| C-H | CN=C([CH]C=O)c1ccc(N)cc1 + hydrogen atom, [H] | 358.9 |
| C-H | CN=C(C[C]=O)c1ccc(N)cc1 + hydrogen atom, [H] | 373.0 |
| N-H | CN=C(CC=O)c1ccc([NH])cc1 + hydrogen atom, [H] | 379.6 |
| C-C | CN=[C]CC=O + Nc1cc[c]cc1 | 427.3 |
| C-N | CN=C(CC=O)c1cc[c]cc1 + amino radical, [NH2] | 440.5 |
| C-H | CN=C(CC=O)c1[c]cc(N)cc1 + hydrogen atom, [H] | 467.4 |
| C-H | CN=C(CC=O)c1c[c]c(N)cc1 + hydrogen atom, [H] | 472.8 |